**Molecules in contact (calculated, gas phase, best geometry found, against the relaxed molecules far apart, ±0.1 kcal/mol)**

pair                                        interaction energy (kcal/mol)  closest contact
CC/C=C/O with ethanol, CCO                  -7.5                           H···O 1.85 Å
CC#C[C@@H]1C=N1 with hydrogen cyanide, C#N  -6.2                           N···H 2.28 Å
CC#COC with trimethylamine, CN(C)C          -4.4                           H···N 2.45 Å
N#CCC1C=C1 with pyrrole, c1cc[nH]c1         -7.0                           N···H 2.33 Å